Deprotonation enthalpies (calculated, gas phase, 298.15 K, ±2 kJ/mol)

**O=[N+]([O-])c1nc(CO)co1**

{"ion_formed": "O=[N+]([O-])c1nc(C[O-])co1", "atom": "O", "deprotonation_enthalpy_kj_per_mol": 1492}

**O=[N+]([O-])c1nc(O)co1**

{"ion_formed": "O=[N+]([O-])c1nc([O-])co1", "atom": "O", "deprotonation_enthalpy_kj_per_mol": 1380}